Calculated isomers of C13H18O (isolated molecules, 298.15 K, ±0.01 eV)

isomer: ΔH relative to the lowest isomer listed (eV)
OC[C@H]1CCC[C@@H]1Cc1ccccc1: 0.000
OC[C@H]1CCC[C@H]1Cc1ccccc1: 0.066